Conformers, calculated (isolated molecules, atoms numbered as in the SMILES, hydrogens last, from a machine-learned potential, ±0.1 kcal/mol):

Sc1ccc2c(S)c[nH]c2c1

conformer  shape                                 energy above the lowest (kcal/mol)
1          H12-S1-C2-C3 164°; C5-C6-S7-H15 78°   0.00
2          H12-S1-C2-C3 42°; C5-C6-S7-H15 -1°    2.05
3          H12-S1-C2-C3 37°; C5-C6-S7-H15 -180°  2.17

O=CC[C@@H](Br)c1ccc(C(F)(F)F)cc1

conformer  shape                                                                       energy above the lowest (kcal/mol)
1          O1-C2-C3-C4 -9°; C2-C3-C4-Br5 166°; C3-C4-C6-C7 117°; C8-C9-C10-F11 148°    0.00
2          O1-C2-C3-C4 16°; C2-C3-C4-Br5 73°; C3-C4-C6-C7 121°; C8-C9-C10-F11 99°      0.66
3          O1-C2-C3-C4 -148°; C2-C3-C4-Br5 60°; C3-C4-C6-C7 120°; C8-C9-C10-F11 99°    1.33
4          O1-C2-C3-C4 133°; C2-C3-C4-Br5 177°; C3-C4-C6-C7 140°; C8-C9-C10-F11 -154°  1.84

O=C(O)n1nnc2c(/C=N\O)ncc([C@@H](O)c3ccccc3)c21

conformer  shape                                                                                                                                                                energy above the lowest (kcal/mol)
1          O1-C2-O3-H24 2°; O1-C2-N4-N5 -150°; C7-C8-C9-N10 -180°; C9-N10-O11-H26 0°; C13-C14-C15-O16 105°; hydrogen bond O11-H···N12 1.75 Å; hydrogen bond O16-H···O1 1.88 Å   0.00
2          O1-C2-O3-H24 -3°; O1-C2-N4-N5 150°; C7-C8-C9-N10 179°; C9-N10-O11-H26 0°; C13-C14-C15-O16 -7°; hydrogen bond O11-H···N12 1.75 Å                                      0.74
3          O1-C2-O3-H24 176°; O1-C2-N4-N5 -166°; C7-C8-C9-N10 51°; C9-N10-O11-H26 -180°; C13-C14-C15-O16 112°; hydrogen bond O3-H···N5 1.95 Å; hydrogen bond O16-H···O1 1.86 Å  1.83
4          O1-C2-O3-H24 -176°; O1-C2-N4-N5 168°; C7-C8-C9-N10 52°; C9-N10-O11-H26 -179°; C13-C14-C15-O16 -14°; hydrogen bond O3-H···N5 1.94 Å                                   2.74
5          O1-C2-O3-H24 -176°; O1-C2-N4-N5 166°; C7-C8-C9-N10 177°; C9-N10-O11-H26 -179°; C13-C14-C15-O16 -15°; hydrogen bond O3-H···N5 1.96 Å                                  3.80

C[C@@H](O)c1nc(COC(F)(F)F)c[nH]1

conformer  shape                                                                                        energy above the lowest (kcal/mol)
1          C1-C2-O3-H19 -57°; C1-C2-C4-N5 52°; N5-C6-C7-O8 178°; C6-C7-O8-C9 177°; C7-O8-C9-F10 179°    0.00
2          C1-C2-O3-H19 -51°; C1-C2-C4-N5 62°; N5-C6-C7-O8 -175°; C6-C7-O8-C9 -175°; C7-O8-C9-F10 -59°  0.06
3          C1-C2-O3-H19 -49°; C1-C2-C4-N5 63°; N5-C6-C7-O8 -71°; C6-C7-O8-C9 -63°; C7-O8-C9-F10 -44°    0.68
4          C1-C2-O3-H19 -61°; C1-C2-C4-N5 49°; N5-C6-C7-O8 75°; C6-C7-O8-C9 63°; C7-O8-C9-F10 43°       0.70
5          C1-C2-O3-H19 -60°; C1-C2-C4-N5 48°; N5-C6-C7-O8 105°; C6-C7-O8-C9 -74°; C7-O8-C9-F10 -52°    1.11

CC(C)c1cccnc1NC(=O)N[C@@H]1CCc2nn(CF)nc2C1

conformer  shape                                                                                                                                     energy above the lowest (kcal/mol)
1          C1-C2-C4-C5 -20°; N8-C9-N10-C11 4°; C9-N10-C11-O12 173°; N10-C11-N13-C14 175°; C11-N13-C14-C15 -73°; hydrogen bond N13-H···N8 1.89 Å      0.00
2          C1-C2-C4-C5 -21°; N8-C9-N10-C11 -4°; C9-N10-C11-O12 -174°; N10-C11-N13-C14 -174°; C11-N13-C14-C15 -162°; hydrogen bond N13-H···N8 1.88 Å  0.07
3          C1-C2-C4-C5 115°; N8-C9-N10-C11 2°; C9-N10-C11-O12 -178°; N10-C11-N13-C14 -177°; C11-N13-C14-C15 -161°; hydrogen bond N13-H···N8 1.88 Å   1.83
4          C1-C2-C4-C5 115°; N8-C9-N10-C11 2°; C9-N10-C11-O12 178°; N10-C11-N13-C14 179°; C11-N13-C14-C15 62°; hydrogen bond N13-H···N8 1.90 Å       3.29
5          C1-C2-C4-C5 62°; N8-C9-N10-C11 -119°; C9-N10-C11-O12 -13°; N10-C11-N13-C14 172°; C11-N13-C14-C15 -70°                                     5.67

C=C([C@@H](O)c1ccccc1)S(N)(=O)=O

conformer  shape                                                                                                                             energy above the lowest (kcal/mol)
1          C1-C2-C3-O4 -126°; C2-C3-O4-H18 -171°; C2-C3-C5-C6 97°; C1-C2-S11-N12 111°; C2-S11-N12-H24 -75°; hydrogen bond N12-H···O4 2.17 Å  0.00
2          C1-C2-C3-O4 108°; C2-C3-O4-H18 47°; C2-C3-C5-C6 -110°; C1-C2-S11-N12 106°; C2-S11-N12-H24 -135°; hydrogen bond O4-H···O14 1.98 Å  0.44
3          C1-C2-C3-O4 -103°; C2-C3-O4-H18 -54°; C2-C3-C5-C6 81°; C1-C2-S11-N12 11°; C2-S11-N12-H24 -122°; hydrogen bond O4-H···O13 2.05 Å   1.65
4          C1-C2-C3-O4 -129°; C2-C3-O4-H18 -169°; C2-C3-C5-C6 95°; C1-C2-S11-N12 106°; C2-S11-N12-H24 -153°                                  1.85